# Calculated isomers of C5H6F3NO2 (gas phase, 298.15 K, ±0.2 kcal/mol)

isomer: ΔH relative to the lowest isomer listed (kcal/mol)
O=C(O)C/N=C/CC(F)(F)F: 0.0
O=C(O)C/N=C\CC(F)(F)F: 1.8